Bond strengths, calculated (isolated molecules, 298.15 K, some bonds left out, ±0.5 kcal/mol)

**Cc1cc(CN)n[nH]1**

bond,radicals formed,bond dissociation enthalpy (kcal/mol)
C-N,[CH2]c1cc(C)[nH]n1 + [NH2],75.1
C-H,Cc1cc([CH]N)n[nH]1 + [H],81.1
C-H,[CH2]c1cc(CN)n[nH]1 + [H],89.6
N-H,Cc1cc(C[NH])n[nH]1 + [H],100.1
C-C,Cc1c[c]n[nH]1 + [CH2]N,100.8
N-H,CC1=CC(CN)=N[N]1 + [H],102.4
C-C,[CH3] + NCc1c[c][nH]n1,110.6
C-H,Cc1[c]c(CN)n[nH]1 + [H],120.2

**C=COC(C=COc1ccccc1)CC#N**

bond,radicals formed,bond dissociation enthalpy (kcal/mol)
C-O,C=C[O] + N#CC[CH]C=COc1ccccc1,52.7
C-C,C=CO[CH]C=COc1ccccc1 + [CH2]C#N,68.3
C-O,C=COC(C=C[O])CC#N + [c]1ccccc1,80.0
C-O,[CH]=CC(CC#N)OC=C + [O]c1ccccc1,82.1
C-H,C=CO[C](C=COc1ccccc1)CC#N + [H],88.0
C-H,C=COC([CH]C#N)C=COc1ccccc1 + [H],95.0
C-O,[CH]=C + N#CCC([O])C=COc1ccccc1,102.9
C-C,C=CO[CH]CC#N + [CH]=COc1ccccc1,103.8
C-H,C=COC(C=[C]Oc1ccccc1)CC#N + [H],109.0
C-H,C=[C]OC(C=COc1ccccc1)CC#N + [H],110.4
C-H,C=COC(C=COc1c[c]ccc1)CC#N + [H],112.9
C-H,C=COC(C=COc1cc[c]cc1)CC#N + [H],113.5
C-H,[CH]=COC(C=COc1ccccc1)CC#N + [H],113.8
C-H,C=COC(C=COc1[c]cccc1)CC#N + [H],113.9
C-H,C=COC([C]=COc1ccccc1)CC#N + [H],114.3